Conformers of O=NOCc1ccco1, computed (gas phase, atoms numbered as in the SMILES, hydrogens last, ±0.1 kcal/mol)

| conformer | shape | ΔE (kcal/mol) |
| --- | --- | --- |
| 1 | O1-N2-O3-C4 177°; N2-O3-C4-C5 -93°; O3-C4-C5-C6 101° | 0.00 |
| 2 | O1-N2-O3-C4 -177°; N2-O3-C4-C5 95°; O3-C4-C5-C6 -4° | 0.73 |